# Reaction thermochemistry (computed, isolated molecules, 298.15 K, machine-learned potential, ±0.03 eV)

| reaction | type | ΔH (eV) |
| --- | --- | --- |
| CC(C)c1cocc1C(F)(F)F + ClCl ⇌ CC(CCl)c1cocc1C(F)(F)F + Cl | chlorination of a saturated carbon | -1.271 |
| CC(C)c1cocc1C(F)(F)F + ClCl ⇌ CC(C)c1coc(Cl)c1C(F)(F)F + Cl | chlorination of the aromatic ring | -1.091 |
| CC(C)c1cocc1C(F)(F)F + C ⇌ CC + CCc1cocc1C(F)(F)F | exchange of groups with methane | 0.141 |
| CC(C)c1cocc1C(F)(F)F + C ⇌ Cc1cocc1C(C)C + FC(F)F | exchange of groups with methane | 0.229 |
| ON=C(Br)CS + C ⇌ CCS + ON=CBr | exchange of groups with methane | 0.296 |
| ON=C(Br)CS + C ⇌ CC(Br)=NO + CS | exchange of groups with methane | 0.067 |
| ON=C(Br)CS + Cl ⇌ ON=C(Cl)CS + Br | exchange of bromine for chlorine | 0.059 |
| ON=C(Br)CS + [H][H] ⇌ ONC(Br)CS | hydrogenation of the C=N bond | -0.789 |